Conformers of CS[C@@H]1C[C@H](N)C[C@H]1Cl, calculated (isolated molecules, atoms numbered as in the SMILES, hydrogens last, from a machine-learned potential, ±0.4 kJ/mol):

| conformer | shape | energy above the lowest (kJ/mol) |
| --- | --- | --- |
| 1 | C1-S2-C3-C4 -170°; C4-C5-N6-H17 63° | 0.0 |
| 2 | C1-S2-C3-C4 -178°; C4-C5-N6-H17 71° | 3.1 |
| 3 | C1-S2-C3-C4 61°; C4-C5-N6-H17 64° | 3.2 |
| 4 | C1-S2-C3-C4 -63°; C4-C5-N6-H17 175° | 5.2 |
| 5 | C1-S2-C3-C4 64°; C4-C5-N6-H17 179° | 6.1 |